**Reaction energies (calculated, gas phase, 298.15 K, from a machine-learned potential, ±0.6 kcal/mol)**

| reaction | type | heat of reaction (kcal/mol) | Gibbs energy of reaction (kcal/mol) |
| --- | --- | --- | --- |
| Cc1nncs1 + chlorine, ClCl -> ClCc1nncs1 + hydrogen chloride, Cl | chlorination of a saturated carbon | -24.4 | -23.8 |
| Cc1nncs1 + chlorine, ClCl -> Cc1nnc(Cl)s1 + hydrogen chloride, Cl | chlorination of the aromatic ring | -25.4 | -25.0 |
| Cc1nncs1 + nitric acid, O[N+](=O)[O-] -> Cc1nnc([N+](=O)[O-])s1 + water, O | nitration of the aromatic ring with nitric acid | -20.3 | -19.3 |
| CN(C)C(O)C(O)C=O + chlorine, ClCl -> CN(CCl)C(O)C(O)C=O + hydrogen chloride, Cl | chlorination of a saturated carbon | -31.4 | -30.5 |
| CN(C)C(O)C(O)C=O + hydrogen, [H][H] -> CN(C)C(O)C(O)CO | hydrogenation of the C=O bond | -19.3 | -10.4 |
| CN(C)C(O)C(O)C=O + methane, C -> formaldehyde, C=O + CC(O)C(O)N(C)C | exchange of groups with methane | 10.1 | 8.7 |
| CN(C)C(O)C(O)C=O -> CN(C)C=C(O)C=O + water, O | loss of water | 0.7 | -11.1 |
| CN(C)C(O)C(O)C=O -> CN(C)C(O)=CC=O + water, O | loss of water | -14.3 | -25.9 |
| CN(C)C(O)C(O)C=O + methanol, CO -> COC(O)C(O)C(O)N(C)C | addition of methanol to the carbonyl group | -13.5 | 0.2 |
| CN(C)C(O)C(O)C=O + chlorine, ClCl -> CN(C)C(O)C(O)(Cl)C=O + hydrogen chloride, Cl | chlorination of a saturated carbon | -31.2 | -30.2 |
| CN(C)C(O)C(O)C=O + hydrogen peroxide, OO -> CN(C)C(O)C(O)C(=O)O + water, O | oxidation of the C(=O)-H group with hydrogen peroxide | -90.6 | -88.4 |
| CCOC1CC1CO + chlorine, ClCl -> CCOC1CC1C(O)Cl + hydrogen chloride, Cl | chlorination of a saturated carbon | -33.5 | -33.1 |
| CCOC1CC1CO -> C=C1CC1OCC + water, O | loss of water | 21.1 | 9.5 |
| CCOC1CC1CO + chlorine, ClCl -> OCC1CC1OCCCl + hydrogen chloride, Cl | chlorination of a saturated carbon | -26.9 | -26.2 |
| CCOC1CC1CO + hydrogen, [H][H] -> CCOCC(C)CO | opening of the three-membered ring with hydrogen | -37.0 | -28.9 |
| CCOC1CC1CO + hydrogen, [H][H] -> CCOCCCCO | opening of the three-membered ring with hydrogen | -36.1 | -27.9 |
| CCOC1CC1CO -> CCOC1CC1C=O + hydrogen, [H][H] | loss of hydrogen from the alcohol | 15.0 | 6.1 |
| CCOC1CC1CO + methane, C -> CCOC1CC1C + methanol, CO | exchange of groups with methane | 7.0 | 4.8 |
| OC1CN(O)CCO1 + chlorine, ClCl -> ON1CCOC(O)(Cl)C1 + hydrogen chloride, Cl | chlorination of a saturated carbon | -34.3 | -33.8 |
| OC1CN(O)CCO1 -> O=C1CN(O)CCO1 + hydrogen, [H][H] | loss of hydrogen from the alcohol | 8.8 | -0.6 |
| OC1CN(O)CCO1 -> ON1C=COCC1 + water, O | loss of water | 14.8 | 2.9 |
| OC1CN(O)CCO1 + chlorine, ClCl -> OC1CN(O)CC(Cl)O1 + hydrogen chloride, Cl | chlorination of a saturated carbon | -30.8 | -30.5 |